Calculated geometry (isolated molecules, Å, at the energy minimum)

**FC(F)(F)O[C@@H]1CCC[C@@H]2CCCC[C@@H]2[C@@H]1Oc1cnns1, C14H19F3N2O2S**

Rotational constants (GHz): 0.270, 0.236, 0.157

41
FC(F)(F)O[C@@H]1CCC[C@@H]2CCCC[C@@H]2[C@@H]1Oc1cnns1
H -1.968 -1.528 -0.935
H -2.314 -0.074 1.642
H -3.091 0.467 -2.110
H -1.087 1.213 -3.080
C -1.640 -0.487 0.890
H 2.877 -0.474 -3.325
C 2.270 -1.239 -1.400
H 0.152 2.043 -1.210
S 0.973 2.915 1.934
H -0.822 -0.456 -2.641
N 1.885 3.503 3.252
C -0.961 0.545 -2.225
O -1.220 -1.795 1.339
C 0.305 0.994 -1.494
C 1.064 -1.215 -0.465
C -2.256 0.541 -1.412
H 0.243 -1.780 -0.912
H 3.119 -0.768 -0.895
H -0.820 1.447 0.769
C -2.365 -0.639 -0.445
H -3.411 -0.851 -0.226
C 1.521 0.936 -2.426
H 2.343 1.487 -1.961
C 1.984 -0.494 -2.700
C 1.467 1.400 3.861
N 2.040 2.596 4.146
H 2.560 -2.270 -1.610
O 0.145 0.314 2.185
F -1.867 -1.606 3.465
H 1.300 -1.706 0.479
H -2.388 1.493 -0.891
C 0.644 0.230 -0.203
C -1.935 -2.320 2.338
C 0.808 1.372 2.656
H 1.289 1.446 -3.363
F -3.240 -2.418 2.034
H 1.222 -1.033 -3.267
H 1.530 0.737 0.199
H 1.543 0.578 4.552
C -0.424 0.430 0.869
F -1.475 -3.533 2.585

**FC(F)(F)O[C@@H]1CCC[C@@H]2CCCC[C@H]2[C@@H]1Oc1cnns1, C14H19F3N2O2S**

Rotational constants (GHz): 0.266, 0.225, 0.167

41
FC(F)(F)O[C@@H]1CCC[C@@H]2CCCC[C@H]2[C@@H]1Oc1cnns1
F -2.198 2.026 -2.223
H 0.032 -4.497 -0.665
H -0.146 -3.102 -2.742
C -1.085 0.278 2.574
C -0.158 -1.202 -1.718
H 1.199 -2.881 0.814
H 1.314 -2.753 -1.834
H 0.283 -0.651 -2.552
C -0.031 -0.742 2.151
C 2.339 1.719 -0.411
C 0.310 -0.599 -0.391
N 4.519 2.308 -0.786
H -0.018 -1.541 2.896
C -0.322 -1.360 0.780
H -1.244 -1.092 -1.804
H -1.411 -1.352 0.636
H -2.066 -0.200 2.508
C -2.417 2.815 -1.157
N 4.258 1.825 -1.945
H -0.322 -3.373 1.539
H 0.093 1.275 -1.425
H 3.616 2.652 1.097
C 0.223 -2.676 -1.809
C 0.112 -2.824 0.701
H -1.987 0.761 -0.014
F -3.602 2.436 -0.655
O 1.198 1.598 0.272
H -0.232 2.185 2.020
H 0.964 -0.290 2.161
C 3.492 2.269 0.099
C -0.310 -3.462 -0.618
F -2.524 4.059 -1.578
H -1.984 2.159 2.069
C -1.105 1.581 1.782
S 2.649 1.266 -2.030
C -1.167 1.422 0.271
H 1.394 -0.756 -0.326
H -1.403 -3.487 -0.664
O -1.435 2.749 -0.257
H -0.940 0.536 3.624
C 0.111 0.922 -0.390

**FC(F)(F)O[C@@H]1CCC[C@@H]2CCS[C@H]21, C9H13F3OS**

Rotational constants (GHz): 0.975, 0.435, 0.327

27
FC(F)(F)O[C@@H]1CCC[C@@H]2CCS[C@H]21
H 1.285 1.754 -1.057
C -0.545 0.998 -0.286
H -1.407 -3.129 0.974
H 2.456 -0.789 1.548
H 2.580 1.675 1.041
H 0.539 2.802 0.140
H 0.997 -3.132 1.091
H 0.365 -0.484 -1.493
H -1.182 1.066 0.598
C 1.885 -0.353 0.726
C 0.551 -1.063 0.570
C -0.239 -0.449 -0.581
H 2.476 -0.483 -0.185
S -1.691 -1.519 -0.800
F -1.880 3.419 -0.398
C -2.267 2.368 -1.140
H 1.149 1.247 1.955
C -0.892 -2.943 0.033
C 1.637 1.133 0.983
C 0.565 -2.553 0.275
H -0.990 -3.822 -0.598
O -1.260 1.539 -1.424
F -3.253 1.775 -0.460
H -0.034 -0.908 1.486
F -2.764 2.827 -2.275
C 0.759 1.763 -0.100
H 1.159 -2.738 -0.623